# Calculated conformers of C#Cc1cc(C[C@@H]2CC[C@@H](C)C[C@]2(F)NN)cc(B(O)O)c1 (isolated molecules, atoms numbered as in the SMILES, hydrogens last, ±0.4 kJ/mol)

{"conformer": "1", "shape": "C4-C5-C6-C7 -74°; C5-C6-C7-C8 -60°; C12-C13-N15-N16 58°; C13-N15-N16-H39 81°; C17-C18-B19-O20 4°; C6 on C7 axial; C11 on C10 axial; F14 on C13 axial; N15 on C13 equatorial", "energy_above_the_lowest_kj_per_mol": 0.0}
{"conformer": "2", "shape": "C4-C5-C6-C7 107°; C5-C6-C7-C8 -60°; C12-C13-N15-N16 177°; C13-N15-N16-H39 -80°; C17-C18-B19-O20 -179°; C6 on C7 axial; C11 on C10 axial; F14 on C13 axial; N15 on C13 equatorial", "energy_above_the_lowest_kj_per_mol": 2.8}
{"conformer": "3", "shape": "C4-C5-C6-C7 -71°; C5-C6-C7-C8 -60°; C12-C13-N15-N16 64°; C13-N15-N16-H39 -87°; C17-C18-B19-O20 180°; C6 on C7 axial; C11 on C10 axial; F14 on C13 axial; N15 on C13 equatorial", "energy_above_the_lowest_kj_per_mol": 4.4}
{"conformer": "4", "shape": "C4-C5-C6-C7 -75°; C5-C6-C7-C8 -60°; C12-C13-N15-N16 58°; C13-N15-N16-H39 81°; C17-C18-B19-O20 -179°; C6 on C7 axial; C11 on C10 axial; F14 on C13 axial; N15 on C13 equatorial", "energy_above_the_lowest_kj_per_mol": 7.4}
{"conformer": "5", "shape": "C4-C5-C6-C7 100°; C5-C6-C7-C8 -63°; C12-C13-N15-N16 59°; C13-N15-N16-H39 81°; C17-C18-B19-O20 -179°; C6 on C7 axial; C11 on C10 axial; F14 on C13 axial; N15 on C13 equatorial", "energy_above_the_lowest_kj_per_mol": 7.4}